## Reaction energies (calculated, gas phase, 298.15 K, ±3 kJ/mol)

reaction: heat of reaction (kJ/mol), ΔG (kJ/mol)
O=[N+]([O-])NCCc1ccccc1 + ClCl (chlorine) = O=[N+]([O-])NCCc1ccccc1Cl + Cl (hydrogen chloride): -125.4, -122.0
O=[N+]([O-])NCCc1ccccc1 + O[N+](=O)[O-] (nitric acid) = O=[N+]([O-])NCCc1cccc([N+](=O)[O-])c1 + O (water): -124.8, -117.9